Calculated conformers of OCCc1cc(SCC(F)F)nc(CO)n1 (isolated molecules, atoms numbered as in the SMILES, hydrogens last, ±0.1 kcal/mol)

{"conformer": "1", "shape": "H17-O1-C2-C3 68°; O1-C2-C3-C4 -65°; C2-C3-C4-C5 177°; C5-C6-S7-C8 177°; C6-S7-C8-C9 81°; hydrogen bond O1-H···N16 2.25 Å; hydrogen bond O15-H···N16 2.07 Å", "delta_e_kcal_per_mol": 0.00}
{"conformer": "2", "shape": "H17-O1-C2-C3 71°; O1-C2-C3-C4 180°; C2-C3-C4-C5 -107°; C5-C6-S7-C8 178°; C6-S7-C8-C9 80°; hydrogen bond O15-H···N16 2.02 Å", "delta_e_kcal_per_mol": 0.93}
{"conformer": "3", "shape": "H17-O1-C2-C3 175°; O1-C2-C3-C4 -66°; C2-C3-C4-C5 101°; C5-C6-S7-C8 176°; C6-S7-C8-C9 81°; hydrogen bond O15-H···N12 2.04 Å", "delta_e_kcal_per_mol": 1.06}
{"conformer": "4", "shape": "H17-O1-C2-C3 47°; O1-C2-C3-C4 -70°; C2-C3-C4-C5 -114°; C5-C6-S7-C8 -170°; C6-S7-C8-C9 92°; hydrogen bond O1-H···N16 2.14 Å; hydrogen bond O15-H···N16 2.11 Å", "delta_e_kcal_per_mol": 1.27}
{"conformer": "5", "shape": "H17-O1-C2-C3 71°; O1-C2-C3-C4 180°; C2-C3-C4-C5 -105°; C5-C6-S7-C8 -178°; C6-S7-C8-C9 -80°; hydrogen bond O15-H···N12 2.04 Å", "delta_e_kcal_per_mol": 1.98}